**Conformers, calculated (isolated molecules, atoms numbered as in the SMILES, hydrogens last, ±0.4 kJ/mol)**

**CS(=O)(=O)[C@H]1C[C@@H](C#N)[C@@H](OCO)C1**

| conformer | shape | relative energy (kJ/mol) |
| --- | --- | --- |
| 1 | C1-S2-C5-C6 -64°; C7-C10-O11-C12 -121°; C10-O11-C12-O13 57°; O11-C12-O13-H25 60° | 0.0 |
| 2 | C1-S2-C5-C6 62°; C7-C10-O11-C12 -93°; C10-O11-C12-O13 59°; O11-C12-O13-H25 66° | 5.7 |
| 3 | C1-S2-C5-C6 -179°; C7-C10-O11-C12 -76°; C10-O11-C12-O13 67°; O11-C12-O13-H25 63° | 6.7 |
| 4 | C1-S2-C5-C6 -61°; C7-C10-O11-C12 -68°; C10-O11-C12-O13 -63°; O11-C12-O13-H25 -69° | 7.8 |
| 5 | C1-S2-C5-C6 168°; C7-C10-O11-C12 -172°; C10-O11-C12-O13 66°; O11-C12-O13-H25 65° | 7.9 |

**CS(=O)(=O)[C@@H]1C[C@H](C#N)[C@@H](OCO)C1**

| conformer | shape | relative energy (kJ/mol) |
| --- | --- | --- |
| 1 | C1-S2-C5-C6 60°; C7-C10-O11-C12 -79°; C10-O11-C12-O13 81°; O11-C12-O13-H25 74° | 0.0 |
| 2 | C1-S2-C5-C6 61°; C7-C10-O11-C12 -164°; C10-O11-C12-O13 69°; O11-C12-O13-H25 67° | 0.5 |
| 3 | C1-S2-C5-C6 61°; C7-C10-O11-C12 -150°; C10-O11-C12-O13 -67°; O11-C12-O13-H25 -71° | 2.8 |
| 4 | C1-S2-C5-C6 -178°; C7-C10-O11-C12 -85°; C10-O11-C12-O13 -69°; O11-C12-O13-H25 -67° | 4.4 |
| 5 | C1-S2-C5-C6 -63°; C7-C10-O11-C12 -87°; C10-O11-C12-O13 -68°; O11-C12-O13-H25 -65° | 4.4 |

**CP(C)(=O)c1cccc(-c2ccncc2)c1**

| conformer | shape | relative energy (kJ/mol) |
| --- | --- | --- |
| 1 | C1-P2-C5-C6 54°; C8-C9-C10-C11 -145° | 0.0 |
| 2 | C1-P2-C5-C6 125°; C8-C9-C10-C11 143° | 0.6 |

**C=C(C(=O)O)C(C)(C)c1nccnc1CNc1cncnn1**

| conformer | shape | relative energy (kJ/mol) |
| --- | --- | --- |
| 1 | C1-C2-C3-O4 180°; C2-C3-O5-H25 -175°; C1-C2-C6-C7 -106°; C2-C6-C9-N10 138°; N13-C14-C15-N16 -88° | 0.0 |
| 2 | C1-C2-C3-O4 170°; C2-C3-O5-H25 179°; C1-C2-C6-C7 11°; C2-C6-C9-N10 -25°; N13-C14-C15-N16 -15° | 2.6 |
| 3 | C1-C2-C3-O4 150°; C2-C3-O5-H25 178°; C1-C2-C6-C7 -88°; C2-C6-C9-N10 -129°; N13-C14-C15-N16 -34° | 7.8 |

**OCCN1CC1**

| conformer | shape | relative energy (kJ/mol) |
| --- | --- | --- |
| 1 | H7-O1-C2-C3 -42°; O1-C2-C3-N4 58°; C2-C3-N4-C5 93°; hydrogen bond O1-H···N4 2.27 Å | 0.0 |
| 2 | H7-O1-C2-C3 -65°; O1-C2-C3-N4 60°; C2-C3-N4-C5 -165° | 5.4 |
| 3 | H7-O1-C2-C3 -172°; O1-C2-C3-N4 71°; C2-C3-N4-C5 -90° | 9.8 |
| 4 | H7-O1-C2-C3 175°; O1-C2-C3-N4 178°; C2-C3-N4-C5 -90° | 11.1 |
| 5 | H7-O1-C2-C3 -68°; O1-C2-C3-N4 -179°; C2-C3-N4-C5 157° | 11.3 |

**C=C[C@H](C[C@@H](C=C)[C@H]1CO1)c1ccco1**

| conformer | shape | relative energy (kJ/mol) |
| --- | --- | --- |
| 1 | C1-C2-C3-C4 -115°; C2-C3-C4-C5 179°; C3-C4-C5-C6 174°; C4-C5-C6-C7 -122°; C4-C5-C8-C9 97° | 0.0 |
| 2 | C1-C2-C3-C4 -110°; C2-C3-C4-C5 -56°; C3-C4-C5-C6 172°; C4-C5-C6-C7 3°; C4-C5-C8-C9 101° | 2.4 |
| 3 | C1-C2-C3-C4 -111°; C2-C3-C4-C5 -177°; C3-C4-C5-C6 176°; C4-C5-C6-C7 -113°; C4-C5-C8-C9 -139° | 2.5 |
| 4 | C1-C2-C3-C4 3°; C2-C3-C4-C5 178°; C3-C4-C5-C6 175°; C4-C5-C6-C7 -119°; C4-C5-C8-C9 99° | 2.7 |
| 5 | C1-C2-C3-C4 -113°; C2-C3-C4-C5 178°; C3-C4-C5-C6 -48°; C4-C5-C6-C7 -110°; C4-C5-C8-C9 83° | 4.0 |